Conformers, computed (isolated molecules, atoms numbered as in the SMILES, hydrogens last, ±0.1 kcal/mol)

CN(C)c1nccc(/N=N/c2[nH]cc3c2CCCCC3)n1:

| conformer | shape | relative energy (kcal/mol) |
| --- | --- | --- |
| 1 | C1-N2-C4-N5 167°; C7-C8-N9-N10 6°; N9-N10-C11-N12 1° | 0.00 |
| 2 | C1-N2-C4-N5 -13°; C7-C8-N9-N10 -10°; N9-N10-C11-N12 0° | 0.00 |
| 3 | C1-N2-C4-N5 -2°; C7-C8-N9-N10 161°; N9-N10-C11-N12 -1° | 1.54 |
| 4 | C1-N2-C4-N5 14°; C7-C8-N9-N10 173°; N9-N10-C11-N12 1° | 3.73 |

C1CC[C@@]23NCN[C@@H]2CS[C@@H]3C1:

| conformer | shape | relative energy (kcal/mol) |
| --- | --- | --- |
| 1 | N5 on C4 axial; C8 on C4 equatorial; S10 on C11 equatorial | 0.00 |
| 2 | N5 on C4 axial; C8 on C4 equatorial; S10 on C11 equatorial | 1.21 |
| 3 | N5 on C4 axial; C8 on C4 equatorial; S10 on C11 equatorial | 2.14 |
| 4 | N5 on C4 axial; C8 on C4 equatorial; S10 on C11 equatorial | 6.77 |

CC[C@@H]1CCCN[C@H]1C(=O)O:

| conformer | shape | relative energy (kcal/mol) |
| --- | --- | --- |
| 1 | C1-C2-C3-C4 -62°; N7-C8-C9-O10 -149°; C8-C9-O11-H26 -7°; C2 on C3 equatorial; C9 on C8 equatorial; hydrogen bond O11-H···N7 1.99 Å | 0.00 |
| 2 | C1-C2-C3-C4 -61°; N7-C8-C9-O10 53°; C8-C9-O11-H26 -180°; C2 on C3 equatorial; C9 on C8 equatorial | 0.35 |
| 3 | C1-C2-C3-C4 -64°; N7-C8-C9-O10 112°; C8-C9-O11-H26 177°; C2 on C3 equatorial; C9 on C8 equatorial | 0.90 |
| 4 | C1-C2-C3-C4 -170°; N7-C8-C9-O10 147°; C8-C9-O11-H26 -177°; C2 on C3 axial; C9 on C8 axial | 1.02 |
| 5 | C1-C2-C3-C4 -61°; N7-C8-C9-O10 146°; C8-C9-O11-H26 -177°; C2 on C3 axial; C9 on C8 axial | 1.15 |